# Calculated conformers (isolated molecules, atoms numbered as in the SMILES, hydrogens last, ±0.4 kJ/mol)

## NC(=O)[C@]12CCNCC[C@@]13CCN[C@@H]3C2

conformer: shape | ΔE (kJ/mol)
1: H16-N1-C2-O3 -155°; N1-C2-C4-C5 -30° | 0.0
2: H16-N1-C2-O3 11°; N1-C2-C4-C5 -25° | 3.6
3: H16-N1-C2-O3 165°; N1-C2-C4-C5 -46° | 12.3
4: H16-N1-C2-O3 163°; N1-C2-C4-C5 -50° | 17.1
5: H16-N1-C2-O3 -155°; N1-C2-C4-C5 163° | 17.6

## C=C/C=C(/C(=O)SC)[N+](=O)[O-]

1: C1-C2-C3-C4 178°; C3-C4-C5-O6 -2°; C4-C5-S7-C8 172°; C3-C4-N9-O10 51° | 0.0
2: C1-C2-C3-C4 179°; C3-C4-C5-O6 -167°; C4-C5-S7-C8 -177°; C3-C4-N9-O10 70° | 2.0
3: C1-C2-C3-C4 180°; C3-C4-C5-O6 -180°; C4-C5-S7-C8 -180°; C3-C4-N9-O10 -91° | 2.4
4: C1-C2-C3-C4 180°; C3-C4-C5-O6 0°; C4-C5-S7-C8 -180°; C3-C4-N9-O10 90° | 3.1
5: C1-C2-C3-C4 -36°; C3-C4-C5-O6 167°; C4-C5-S7-C8 176°; C3-C4-N9-O10 -80° | 16.2

18
C=C/C=C(/C(=O)SC)[N+](=O)[O-] conformer 1, 0.0 kJ/mol
C -2.0001 2.1336 -2.3726
C -1.0374 1.9977 -1.4505
C -0.7388 0.7014 -0.8845
C 0.2063 0.3938 0.0170
C 0.3804 -1.0140 0.4857
O -0.3681 -1.8769 0.0806
S 1.6341 -1.3318 1.6777
C 1.1923 -3.0412 2.0151
N 1.0925 1.4283 0.5428
O 0.5895 2.4533 0.9781
O 2.2926 1.1921 0.4979
H -2.5783 1.2826 -2.7064
H -2.2290 3.0960 -2.8047
H -0.4757 2.8566 -1.1135
H -1.3165 -0.1465 -1.2335
H 0.1633 -3.1066 2.3541
H 1.8699 -3.3763 2.7958
H 1.3227 -3.6421 1.1210

18
C=C/C=C(/C(=O)SC)[N+](=O)[O-] conformer 2, 2.0 kJ/mol
C 2.0983 1.5722 -2.4594
C 1.9369 0.5997 -1.5535
C 0.7219 0.4871 -0.7748
C 0.4629 -0.4597 0.1356
C -0.7596 -0.6018 0.9621
O -0.7994 -1.3459 1.9124
S -2.1257 0.3995 0.4575
C -3.2490 -0.0478 1.7877
N 1.4624 -1.4998 0.4089
O 2.4866 -1.1616 0.9817
O 1.1883 -2.6256 0.0303
H 1.3249 2.3077 -2.6347
H 3.0045 1.6504 -3.0405
H 2.7232 -0.1233 -1.3828
H -0.0488 1.2291 -0.9475
H -3.4194 -1.1192 1.7794
H -4.1753 0.4858 1.5939
H -2.8328 0.2531 2.7436

18
C=C/C=C(/C(=O)SC)[N+](=O)[O-] conformer 3, 2.4 kJ/mol
C -0.1542 -2.3137 2.7613
C 0.5298 -1.7965 1.7331
C -0.0300 -0.7620 0.8899
C 0.5968 -0.1940 -0.1470
C 0.0895 0.8643 -1.0495
O 0.7576 1.2909 -1.9612
S -1.5425 1.4409 -0.6914
C -1.6633 2.6464 -2.0191
N 1.9599 -0.6241 -0.4864
O 2.8763 -0.0105 0.0341
O 2.0665 -1.5636 -1.2569
H -1.1530 -1.9720 2.9965
H 0.2712 -3.0852 3.3845
H 1.5285 -2.1501 1.5113
H -1.0336 -0.4213 1.1150
H -0.8821 3.3922 -1.9145
H -2.6422 3.1071 -1.9191
H -1.5749 2.1511 -2.9804

18
C=C/C=C(/C(=O)SC)[N+](=O)[O-] conformer 4, 3.1 kJ/mol
C -0.0236 -0.2301 -3.7890
C 0.3554 -0.6132 -2.5632
C -0.1217 0.0621 -1.3766
C 0.2049 -0.2584 -0.1195
C -0.3204 0.4768 1.0609
O -1.0757 1.4129 0.9232
S 0.2269 -0.1076 2.6258
C -0.6655 1.0684 3.6498
N 1.1189 -1.3809 0.1209
O 2.3132 -1.1259 0.1670
O 0.6186 -2.4882 0.2513
H -0.7018 0.6009 -3.9278
H 0.3353 -0.7378 -4.6711
H 1.0350 -1.4473 -2.4414
H -0.8004 0.8987 -1.4876
H -1.7333 0.9677 3.4841
H -0.4170 0.8225 4.6782
H -0.3488 2.0793 3.4150

## C=C/C=C(\C(=O)SC)[N+](=O)[O-]

1: C1-C2-C3-C4 180°; C3-C4-C5-O6 99°; C4-C5-S7-C8 -178°; C3-C4-N9-O10 173° | 0.0
2: C1-C2-C3-C4 38°; C3-C4-C5-O6 -95°; C4-C5-S7-C8 180°; C3-C4-N9-O10 -175° | 11.9
3: C1-C2-C3-C4 33°; C3-C4-C5-O6 75°; C4-C5-S7-C8 -177°; C3-C4-N9-O10 -170° | 17.0

18
C=C/C=C(\C(=O)SC)[N+](=O)[O-] conformer 1, 0.0 kJ/mol
C 2.2379 0.9110 2.2971
C 1.3405 0.6725 1.3324
C 1.5171 -0.4108 0.3882
C 0.6576 -0.7028 -0.5939
C -0.6107 0.0339 -0.9142
O -0.6781 0.8513 -1.7989
S -1.9404 -0.4001 0.1438
C -3.2150 0.6291 -0.5977
N 0.9415 -1.8244 -1.4881
O 0.0548 -2.1150 -2.2794
O 2.0138 -2.3987 -1.3859
H 2.1070 1.7222 2.9969
H 3.1213 0.2955 2.4008
H 0.4585 1.2929 1.2415
H 2.4058 -1.0247 0.4654
H -2.9563 1.6782 -0.4958
H -3.3185 0.3758 -1.6480
H -4.1367 0.4141 -0.0642

18
C=C/C=C(\C(=O)SC)[N+](=O)[O-] conformer 2, 11.9 kJ/mol
C 1.0762 2.1934 -0.0238
C 1.8715 1.2404 0.4732
C 1.4199 0.1120 1.2823
C 0.2836 -0.5666 1.1043
C -0.7463 -0.3417 0.0340
O -1.7264 0.3417 0.2098
S -0.3441 -1.1388 -1.4714
C -1.7811 -0.6354 -2.4276
N -0.0399 -1.6692 2.0147
O -1.0498 -2.3039 1.7428
O 0.6996 -1.8892 2.9595
H 1.4948 3.0056 -0.5991
H 0.0102 2.1996 0.1546
H 2.9415 1.3078 0.3227
H 2.0573 -0.2271 2.0896
H -2.6819 -1.0430 -1.9797
H -1.6433 -1.0335 -3.4289
H -1.8417 0.4480 -2.4570

18
C=C/C=C(\C(=O)SC)[N+](=O)[O-] conformer 3, 17.0 kJ/mol
C -0.7152 1.0297 -2.1165
C -0.0973 1.9788 -1.4065
C 0.1186 1.9630 0.0371
C 0.3314 0.8915 0.8058
C 0.4725 -0.5403 0.3680
O 1.4705 -0.9533 -0.1674
S -0.9571 -1.5138 0.6823
C -0.3191 -3.0988 0.1207
N 0.5628 1.0938 2.2409
O 0.9400 0.1085 2.8611
O 0.3840 2.2017 2.7189
H -1.1298 0.1439 -1.6562
H -0.8377 1.1419 -3.1832
H 0.2501 2.8714 -1.9106
H 0.1398 2.9161 0.5509
H -0.0795 -3.0539 -0.9368
H 0.5698 -3.3522 0.6902
H -1.1037 -3.8281 0.3013

## C#CCC/C(O)=C\C(=C)C

1: C2-C3-C4-C5 178°; C3-C4-C5-O6 -71°; C4-C5-O6-H16 178°; C5-C7-C8-C9 -45° | 0.0
2: C2-C3-C4-C5 -67°; C3-C4-C5-O6 -68°; C4-C5-O6-H16 176°; C5-C7-C8-C9 -179° | 0.0
3: C2-C3-C4-C5 -64°; C3-C4-C5-O6 -60°; C4-C5-O6-H16 178°; C5-C7-C8-C9 -48° | 0.0
4: C2-C3-C4-C5 178°; C3-C4-C5-O6 -76°; C4-C5-O6-H16 176°; C5-C7-C8-C9 -179° | 1.0
5: C2-C3-C4-C5 63°; C3-C4-C5-O6 60°; C4-C5-O6-H16 -177°; C5-C7-C8-C9 -56° | 1.5

## CO[C@]1(O)[C@H](CNC(=O)CNO)[C@@H](N(C)C)C[C@@H]1N(C)C

1: C1-O2-C3-O4 -54°; O2-C3-O4-H25 -57°; C3-C5-C6-N7 59°; C5-C6-N7-C8 71°; C6-N7-C8-O9 17°; hydrogen bond O12-H···O4 2.02 Å | 0.0
2: C1-O2-C3-O4 -50°; O2-C3-O4-H25 -81°; C3-C5-C6-N7 65°; C5-C6-N7-C8 103°; C6-N7-C8-O9 170°; hydrogen bond O12-H···N14 1.87 Å | 6.4
3: C1-O2-C3-O4 -53°; O2-C3-O4-H25 -72°; C3-C5-C6-N7 60°; C5-C6-N7-C8 85°; C6-N7-C8-O9 -7° | 10.8
4: C1-O2-C3-O4 -52°; O2-C3-O4-H25 167°; C3-C5-C6-N7 -76°; C5-C6-N7-C8 -112°; C6-N7-C8-O9 -4°; hydrogen bond N7-H···O2 2.13 Å; hydrogen bond O12-H···O9 2.05 Å | 11.6
5: C1-O2-C3-O4 55°; O2-C3-O4-H25 61°; C3-C5-C6-N7 169°; C5-C6-N7-C8 -75°; C6-N7-C8-O9 -3° | 18.0

## CO[C@]1(O)[C@@H](CNC(=O)CNO)[C@@H](N(C)C)C[C@H]1N(C)C

1: C1-O2-C3-O4 56°; O2-C3-O4-H25 102°; C3-C5-C6-N7 -66°; C5-C6-N7-C8 -76°; C6-N7-C8-O9 -7°; hydrogen bond O4-H···N19 1.86 Å; hydrogen bond N7-H···O4 2.23 Å; hydrogen bond O12-H···O9 2.01 Å | 0.0
2: C1-O2-C3-O4 69°; O2-C3-O4-H25 61°; C3-C5-C6-N7 -75°; C5-C6-N7-C8 -67°; C6-N7-C8-O9 -13°; hydrogen bond O12-H···O4 1.95 Å | 14.5
3: C1-O2-C3-O4 -54°; O2-C3-O4-H25 100°; C3-C5-C6-N7 -73°; C5-C6-N7-C8 -77°; C6-N7-C8-O9 -10°; hydrogen bond O4-H···N19 1.93 Å; hydrogen bond N7-H···O12 2.07 Å | 15.3
4: C1-O2-C3-O4 55°; O2-C3-O4-H25 100°; C3-C5-C6-N7 -63°; C5-C6-N7-C8 -87°; C6-N7-C8-O9 167°; hydrogen bond O4-H···N19 1.88 Å; hydrogen bond N7-H···O4 2.18 Å; hydrogen bond O12-H···O9 2.07 Å | 16.3
5: C1-O2-C3-O4 -174°; O2-C3-O4-H25 99°; C3-C5-C6-N7 -62°; C5-C6-N7-C8 -74°; C6-N7-C8-O9 -12°; hydrogen bond O4-H···N19 1.92 Å | 17.9